# Bond strengths (calculated, gas phase, 298.15 K, from a machine-learned potential, ±2 kJ/mol)

## C1CC2CNCC2CN1

| bond | radicals formed | bond dissociation enthalpy (kJ/mol) |
| --- | --- | --- |
| C-H | [CH]1CC2CNCC2CN1 + [H] | 387 |
| C-H | [CH]1CNCC2CNCC12 + [H] | 416 |
| C-H | C1C[C]2CNCC2CN1 + [H] | 401 |
| C-H | [CH]1NCC2CNCCC12 + [H] | 381 |
| N-H | C1CC2C[N]CC2CN1 + [H] | 380 |
| C-H | [CH]1NCC2CCNCC12 + [H] | 377 |
| C-H | C1CC2CNC[C]2CN1 + [H] | 403 |
| C-H | [CH]1NCCC2CNCC12 + [H] | 382 |
| N-H | C1CC2CNCC2C[N]1 + [H] | 398 |

## CP(C)CC(O)CO

| bond | radicals formed | bond dissociation enthalpy (kJ/mol) |
| --- | --- | --- |
| C-P | [CH3] + C[P]CC(O)CO | 313 |
| C-P | C[P]C + [CH2]C(O)CO | 310 |
| C-C | [CH2]P(C)C + O[CH]CO | 343 |
| C-O | CP(C)C[CH]CO + [OH] | 400 |
| C-C | CP(C)C[CH]O + [CH2]O | 353 |
| C-O | [CH2]C(O)CP(C)C + [OH] | 406 |
| C-H | [CH2]P(C)CC(O)CO + [H] | 413 |
| C-H | CP(C)[CH]C(O)CO + [H] | 403 |
| C-H | CP(C)C[C](O)CO + [H] | 392 |
| O-H | CP(C)CC([O])CO + [H] | 450 |
| C-H | CP(C)CC(O)[CH]O + [H] | 397 |
| O-H | CP(C)CC(O)C[O] + [H] | 446 |